Bonds broken and formed (computed, gas phase, 298.15 K, bond dissociation enthalpies in kJ/mol, ±1.8 kJ/mol):

CCCC(=O)OO + chlorine, ClCl → O=C(CCCCl)OO + hydrogen chloride, Cl; broken C-H in CCCC(=O)OO 427.4, Cl-Cl in chlorine, ClCl 242.0; formed C-Cl in O=C(CCCCl)OO 357.8, H-Cl in hydrogen chloride, Cl 431.1; ΔH 669.4 - 788.9 = -119.5 kJ/mol

formaldehyde, C=O + bromine, BrBr → O=CBr + hydrogen bromide, Br; broken C-H in formaldehyde, C=O 368.5, Br-Br in bromine, BrBr 192.5; formed C-Br in O=CBr 283.1, H-Br in hydrogen bromide, Br 364.7; ΔH 561.0 - 647.8 = -86.8 kJ/mol